## Heats of reaction (computed, gas phase, 298.15 K, machine-learned potential, ±0.8 kcal/mol)

reaction,ΔH (kcal/mol),Gibbs energy of reaction (kcal/mol)
C[SiH2][Si](C)(C)C + ClCl → C[Si](C)(C)[SiH2]CCl + Cl,-25.5,-24.7
C[SiH2][Si](C)(C)C + ClCl → C[SiH2][Si](C)(C)CCl + Cl,-25.9,-25.3
O=C(O)C(Br)c1ccccc1 + C → Cc1ccccc1 + O=C(O)CBr,3.8,0.6
O=C(O)C(Br)c1ccccc1 + O[N+](=O)[O-] → O=C(O)C(Br)c1ccccc1[N+](=O)[O-] + O,-27.0,-25.0
O=C(O)C(Br)c1ccccc1 + CN → CNC(=O)C(Br)c1ccccc1 + O,-9.9,-9.3
O=C(O)C(Br)c1ccccc1 + ClCl → O=C(O)C(Br)c1ccc(Cl)cc1 + Cl,-29.2,-28.7
CC(=O)NC1CCSCC2CCSCC21 + OO → CC(=O)NC1CCSCC2CCS(=O)CC21 + O,-49.1,-47.7
CC(=O)NC1CCSCC2CCSCC21 + O → CC(=O)O + NC1CCSCC2CCSCC12,9.1,7.8
CC(=O)NC1CCSCC2CCSCC21 + ClCl → CC(=O)NC1CCSC(Cl)C2CCSCC12 + Cl,-27.7,-26.9
CC(=O)NC1CCSCC2CCSCC21 + ClCl → CC(=O)NC1(Cl)CCSCC2CCSCC21 + Cl,-24.7,-24.0